**Enthalpies of homolysis (computed, gas phase, 298.15 K, ±2 kJ/mol)**

COc1cc(S(C)(=O)=O)ccn1:

{"bond": "C-H", "radicals_formed": "COc1cc(S(C)(=O)=O)[c]cn1 + [H]", "enthalpy_of_homolysis_kj_per_mol": 486.5}
{"bond": "C-H", "radicals_formed": "COc1[c]c(S(C)(=O)=O)ccn1 + [H]", "enthalpy_of_homolysis_kj_per_mol": 486.1}
{"bond": "C-H", "radicals_formed": "COc1cc(S(C)(=O)=O)c[c]n1 + [H]", "enthalpy_of_homolysis_kj_per_mol": 454.0}
{"bond": "C-O", "radicals_formed": "C[O] + CS(=O)(=O)c1c[c]ncc1", "enthalpy_of_homolysis_kj_per_mol": 440.3}
{"bond": "C-H", "radicals_formed": "[CH2]S(=O)(=O)c1ccnc(OC)c1 + [H]", "enthalpy_of_homolysis_kj_per_mol": 437.4}
{"bond": "C-H", "radicals_formed": "[CH2]Oc1cc(S(C)(=O)=O)ccn1 + [H]", "enthalpy_of_homolysis_kj_per_mol": 413.4}
{"bond": "C-S", "radicals_formed": "COc1c[c]ccn1 + C[S](=O)=O", "enthalpy_of_homolysis_kj_per_mol": 337.2}
{"bond": "C-O", "radicals_formed": "[CH3] + CS(=O)(=O)c1ccnc([O])c1", "enthalpy_of_homolysis_kj_per_mol": 317.0}
{"bond": "C-S", "radicals_formed": "COc1cc([S](=O)=O)ccn1 + [CH3]", "enthalpy_of_homolysis_kj_per_mol": 301.9}

COc1cc(S)ccn1:

{"bond": "C-H", "radicals_formed": "COc1cc(S)[c]cn1 + [H]", "enthalpy_of_homolysis_kj_per_mol": 480.9}
{"bond": "C-H", "radicals_formed": "COc1[c]c(S)ccn1 + [H]", "enthalpy_of_homolysis_kj_per_mol": 480.4}
{"bond": "C-H", "radicals_formed": "COc1cc(S)c[c]n1 + [H]", "enthalpy_of_homolysis_kj_per_mol": 451.9}
{"bond": "C-O", "radicals_formed": "C[O] + Sc1c[c]ncc1", "enthalpy_of_homolysis_kj_per_mol": 437.7}
{"bond": "C-H", "radicals_formed": "[CH2]Oc1cc(S)ccn1 + [H]", "enthalpy_of_homolysis_kj_per_mol": 412.3}
{"bond": "C-S", "radicals_formed": "COc1c[c]ccn1 + [SH]", "enthalpy_of_homolysis_kj_per_mol": 368.9}
{"bond": "S-H", "radicals_formed": "COc1cc([S])ccn1 + [H]", "enthalpy_of_homolysis_kj_per_mol": 353.0}
{"bond": "C-O", "radicals_formed": "[CH3] + [O]c1cc(S)ccn1", "enthalpy_of_homolysis_kj_per_mol": 311.5}

COc1cc([N+](=O)[O-])ccn1:

{"bond": "C-H", "radicals_formed": "COc1[c]c([N+](=O)[O-])ccn1 + [H]", "enthalpy_of_homolysis_kj_per_mol": 492.3}
{"bond": "C-H", "radicals_formed": "COc1cc([N+](=O)[O-])[c]cn1 + [H]", "enthalpy_of_homolysis_kj_per_mol": 491.9}
{"bond": "C-H", "radicals_formed": "COc1cc([N+](=O)[O-])c[c]n1 + [H]", "enthalpy_of_homolysis_kj_per_mol": 456.0}
{"bond": "C-O", "radicals_formed": "C[O] + O=[N+]([O-])c1c[c]ncc1", "enthalpy_of_homolysis_kj_per_mol": 442.2}
{"bond": "C-H", "radicals_formed": "[CH2]Oc1cc([N+](=O)[O-])ccn1 + [H]", "enthalpy_of_homolysis_kj_per_mol": 414.1}
{"bond": "C-O", "radicals_formed": "[CH3] + [O]c1cc([N+](=O)[O-])ccn1", "enthalpy_of_homolysis_kj_per_mol": 319.2}
{"bond": "C-N", "radicals_formed": "COc1c[c]ccn1 + O=[N+][O-]", "enthalpy_of_homolysis_kj_per_mol": 296.5}